Effects of one substituent (calculated, isolated molecules, 298.15 K, from a machine-learned potential, ±0.5 kcal/mol)

Bond dissociation enthalpy:

{"substituent": "phenoxy", "molecule": "ClCCOCOCOc1ccccc1", "product": "[CH2]CCl + [O]COCOc1ccccc1", "bond_dissociation_enthalpy_kcal_per_mol": 84.9}
{"substituent": "acetamido", "molecule": "CC(=O)NCOCOCCCl", "product": "CC(=O)NCOC[O] + [CH2]CCl", "bond_dissociation_enthalpy_kcal_per_mol": 84.0}
{"substituent": "H", "molecule": "COCOCCCl", "product": "COC[O] + [CH2]CCl", "bond_dissociation_enthalpy_kcal_per_mol": 84.4}
{"substituent": "2-thienyl", "molecule": "ClCCOCOCc1cccs1", "product": "[CH2]CCl + [O]COCc1cccs1", "bond_dissociation_enthalpy_kcal_per_mol": 84.7}
{"substituent": "4-methoxyphenyl", "molecule": "COc1ccc(COCOCCCl)cc1", "product": "COc1ccc(COC[O])cc1 + [CH2]CCl", "bond_dissociation_enthalpy_kcal_per_mol": 84.0}

Hydrogenation of the C=C bond with [H][H]:

{"substituent": "chloro", "molecule": "C=C(Cl)C1CO1", "product": "CC(Cl)C1CO1", "reaction_enthalpy_kcal_per_mol": -31.2}
{"substituent": "propynyl", "molecule": "C=C(C#CC)C1CO1", "product": "CC#CC(C)C1CO1", "reaction_enthalpy_kcal_per_mol": -27.3}
{"substituent": "4-cyanophenyl", "molecule": "C=C(c1ccc(C#N)cc1)C1CO1", "product": "CC(c1ccc(C#N)cc1)C1CO1", "reaction_enthalpy_kcal_per_mol": -27.9}
{"substituent": "bromo", "molecule": "C=C(Br)C1CO1", "product": "CC(Br)C1CO1", "reaction_enthalpy_kcal_per_mol": -32.2}
{"substituent": "4-pyridyl", "molecule": "C=C(c1ccncc1)C1CO1", "product": "CC(c1ccncc1)C1CO1", "reaction_enthalpy_kcal_per_mol": -27.8}

Proton affinity:

{"substituent": "isopropyl", "molecule": "CC(C)c1ncccc1C(=O)O", "product": "CC(C)c1[nH+]cccc1C(=O)O", "proton_affinity_kcal_per_mol": 225.4}
{"substituent": "bromo", "molecule": "O=C(O)c1cccnc1Br", "product": "O=C(O)c1ccc[nH+]c1Br", "proton_affinity_kcal_per_mol": 215.0}
{"substituent": "ethynyl", "molecule": "C#Cc1ncccc1C(=O)O", "product": "C#Cc1[nH+]cccc1C(=O)O", "proton_affinity_kcal_per_mol": 220.3}
{"substituent": "cyclopropyl", "molecule": "O=C(O)c1cccnc1C1CC1", "product": "O=C(O)c1ccc[nH+]c1C1CC1", "proton_affinity_kcal_per_mol": 223.3}
{"substituent": "carbamoyl", "molecule": "NC(=O)c1ncccc1C(=O)O", "product": "NC(=O)c1[nH+]cccc1C(=O)O", "proton_affinity_kcal_per_mol": 218.6}